**Computed tautomeric equilibria (isolated molecules, 298.15 K, machine-learned potential, ±1.9 kJ/mol)**

tautomer A	tautomer B	ΔH (A to B) (kJ/mol)	ΔG (A to B) (kJ/mol)	B at equilibrium (%)
COC(=O)c1cccc(C(=O)CS)c1	COC(=O)c1cccc(C(O)=CS)c1	24	25	<1
COC(=O)c1cccc(C(=O)CS)c1	COC(=O)c1cccc(C(O)C=S)c1	59	61	<1
CC(C)C(N)C(=O)NCN	CC(C)C(N)=C(O)NCN	100	102	<1
CC(C)C(N)C(=O)NCN	CC(C)=C(N)C(O)NCN	113	111	<1
CC(C)C(N)C(=O)NCN	CC(C)C(=N)C(O)NCN	90	90	<1
CC(C)C(N)C(=O)NCN	CC(C)C(N)C(O)=NCN	59	59	<1
CS(=O)(=O)OCCC(=O)O	CS(=O)(=O)OCC=C(O)O	84	87	<1